Bond dissociation enthalpies, computed (gas phase, 298.15 K, ±2 kJ/mol):

**Cc1cccc(OCO)c1**

bond: radicals formed | bond dissociation enthalpy (kJ/mol)
C-H: Cc1[c]ccc(OCO)c1 + [H] (hydrogen atom) | 475
C-H: Cc1cc[c]c(OCO)c1 + [H] (hydrogen atom) | 472
C-H: Cc1[c]c(OCO)ccc1 + [H] (hydrogen atom) | 471
C-H: Cc1c[c]cc(OCO)c1 + [H] (hydrogen atom) | 470
O-H: Cc1cccc(OC[O])c1 + [H] (hydrogen atom) | 442
C-C: [CH3] (methyl radical) + OCOc1c[c]ccc1 | 431
C-O: Cc1c[c]ccc1 + [O]CO | 417
C-O: [CH2]Oc1cccc(C)c1 + [OH] (hydroxyl radical) | 410
C-H: Cc1cccc(O[CH]O)c1 + [H] (hydrogen atom) | 406
C-H: [CH2]c1cccc(OCO)c1 + [H] (hydrogen atom) | 375
C-O: Cc1cccc([O])c1 + [CH2]O | 289

**Cc1cccc(OCS(C)(=O)=O)c1**

C-H: Cc1cc[c]c(OCS(C)(=O)=O)c1 + [H] (hydrogen atom) | 477
C-H: Cc1[c]ccc(OCS(C)(=O)=O)c1 + [H] (hydrogen atom) | 475
C-H: Cc1[c]c(OCS(C)(=O)=O)ccc1 + [H] (hydrogen atom) | 472
C-H: Cc1c[c]cc(OCS(C)(=O)=O)c1 + [H] (hydrogen atom) | 472
C-H: [CH2]S(=O)(=O)COc1cccc(C)c1 + [H] (hydrogen atom) | 439
C-C: [CH3] (methyl radical) + CS(=O)(=O)COc1c[c]ccc1 | 434
C-O: Cc1c[c]ccc1 + CS(=O)(=O)C[O] | 427
C-H: Cc1cccc(O[CH]S(C)(=O)=O)c1 + [H] (hydrogen atom) | 403
C-H: [CH2]c1cccc(OCS(C)(=O)=O)c1 + [H] (hydrogen atom) | 376
C-S: Cc1cccc(OC[S](=O)=O)c1 + [CH3] (methyl radical) | 301
C-S: [CH2]Oc1cccc(C)c1 + C[S](=O)=O | 277
C-O: Cc1cccc([O])c1 + [CH2]S(C)(=O)=O | 274

**Cc1cccc(OCS)c1**

C-H: Cc1[c]ccc(OCS)c1 + [H] (hydrogen atom) | 475
C-H: Cc1c[c]cc(OCS)c1 + [H] (hydrogen atom) | 470
C-H: Cc1cc[c]c(OCS)c1 + [H] (hydrogen atom) | 469
C-H: Cc1[c]c(OCS)ccc1 + [H] (hydrogen atom) | 467
C-C: [CH3] (methyl radical) + SCOc1c[c]ccc1 | 432
C-O: Cc1c[c]ccc1 + [O]CS | 419
C-H: Cc1cccc(O[CH]S)c1 + [H] (hydrogen atom) | 392
C-H: [CH2]c1cccc(OCS)c1 + [H] (hydrogen atom) | 374
S-H: Cc1cccc(OC[S])c1 + [H] (hydrogen atom) | 364
C-S: [CH2]Oc1cccc(C)c1 + [SH] (sulfanyl radical) | 301
C-O: Cc1cccc([O])c1 + [CH2]S | 249

**Cc1cccc(OC[N+](=O)[O-])c1**

C-H: Cc1[c]ccc(OC[N+](=O)[O-])c1 + [H] (hydrogen atom) | 476
C-H: Cc1cc[c]c(OC[N+](=O)[O-])c1 + [H] (hydrogen atom) | 473
C-H: Cc1c[c]cc(OC[N+](=O)[O-])c1 + [H] (hydrogen atom) | 472
C-H: Cc1[c]c(OC[N+](=O)[O-])ccc1 + [H] (hydrogen atom) | 471
C-C: [CH3] (methyl radical) + O=[N+]([O-])COc1c[c]ccc1 | 434
C-O: Cc1c[c]ccc1 + [O]C[N+](=O)[O-] | 424
C-H: Cc1cccc(O[CH][N+](=O)[O-])c1 + [H] (hydrogen atom) | 394
C-H: [CH2]c1cccc(OC[N+](=O)[O-])c1 + [H] (hydrogen atom) | 375
C-O: Cc1cccc([O])c1 + [CH2][N+](=O)[O-] | 273
C-N: [CH2]Oc1cccc(C)c1 + O=[N+][O-] | 242